Computed positions (bohr) and forces (hartree/bohr, ±0.00018), distorted molecules. Atoms in the order of the SMILES, hydrogens last

C[SiH2]S(C)(=O)=O:

Energy above the relaxed shape: 0.0129 hartree

atom x y z Fx Fy Fz
C1 1.120 -4.457 -0.327 0.0164 0.0483 -0.0042
Si2 1.997 -1.024 0.250 -0.0211 -0.0098 0.0053
S3 -1.776 1.006 -0.173 0.0483 0.0048 0.0379
C4 -1.125 4.322 0.171 -0.0325 -0.0239 0.0183
O5 -2.513 0.674 -2.691 -0.0212 -0.0096 -0.0605
O6 -3.391 0.131 1.815 -0.0081 0.0034 0.0112
H7 0.361 -4.596 -2.183 -0.0069 -0.0064 -0.0131
H8 2.743 -5.568 -0.049 0.0211 -0.0175 -0.0011
H9 -0.181 -4.864 1.086 -0.0289 -0.0127 0.0220
H10 2.806 -0.566 2.914 0.0018 0.0007 -0.0082
H11 3.626 0.018 -1.718 0.0052 0.0040 -0.0002
H12 0.233 4.894 -1.168 0.0119 0.0074 -0.0163
H13 -2.999 5.178 -0.013 0.0060 0.0036 -0.0046
H14 -0.520 4.512 2.083 0.0081 0.0076 0.0135

Bond to hydrogen, length, relaxed length, force on H away from its neighbour:
C1–H7 2.010 2.057 0.0151
C1–H8 1.986 2.059 0.0269
C1–H9 1.963 2.057 0.0376
Si2–H10 2.822 2.784 -0.0071
Si2–H11 2.759 2.784 0.0047
C4–H12 1.991 2.052 0.0212
C4–H13 2.068 2.058 -0.0035
C4–H14 2.014 2.054 0.0160

CCC/C=C/CCl:

Energy above the relaxed shape: 0.4125 hartree

atom x y z Fx Fy Fz
C1 -3.536 1.262 -1.058 -0.0813 0.1419 -0.2687
C2 -1.733 0.320 -3.139 -0.0831 0.2748 0.0228
C3 0.642 0.636 -2.215 0.0302 0.2833 -0.1976
C4 1.413 -0.867 -0.684 0.1607 -0.1278 0.3700
C5 2.503 0.061 1.875 -0.0035 0.0262 -0.0206
C6 3.522 -1.480 4.133 -0.2516 -0.0753 -0.1135
Cl7 1.000 -1.060 7.107 0.0274 0.0040 -0.0288
H8 -3.623 0.091 0.060 -0.0125 -0.1985 0.2304
H9 -5.992 0.924 -2.112 0.0699 0.0146 0.0305
H10 -3.431 3.189 -0.686 0.0062 0.0257 0.0149
H11 -2.109 -1.240 -3.532 -0.0593 -0.2550 -0.0608
H12 -2.304 1.508 -4.767 0.0180 -0.0069 0.0019
H13 1.874 0.614 -3.758 0.0289 -0.0105 -0.0418
H14 1.448 3.083 -1.993 -0.0335 -0.0642 0.0122
H15 0.975 -2.764 -0.517 -0.0056 -0.0406 -0.0091
H16 2.512 2.311 2.491 -0.0015 -0.0577 -0.0326
H17 5.016 -1.602 5.046 0.1447 0.0027 0.0741
H18 2.513 -3.745 3.632 0.0460 0.0632 0.0167

Bond to hydrogen, length, relaxed length, force on H away from its neighbour:
C1–H8 1.621 2.058 0.3029
C1–H9 2.694 2.057 -0.0775
C1–H10 1.965 2.062 0.0283
C2–H11 1.652 2.066 0.2687
C2–H12 2.095 2.062 -0.0103
C3–H13 1.975 2.065 0.0508
C3–H14 2.586 2.063 -0.0701
C4–H15 1.954 2.056 0.0399
C5–H16 2.333 2.049 -0.0643
C6–H17 1.755 2.053 0.1615
C6–H18 2.530 2.052 -0.0782

NC[C@H]1CC[C@H](c2ccc(C(F)(F)F)cc2)C1:

Energy above the relaxed shape: 0.0131 hartree

atom x y z Fx Fy Fz
N1 -1.765 7.756 1.500 0.0001 -0.0004 0.0000
C2 0.199 7.312 -0.392 -0.0002 -0.0002 -0.0001
C3 0.293 4.542 -1.108 0.0006 0.0001 0.0001
C4 2.230 3.897 -3.146 -0.0003 0.0000 0.0000
C5 2.367 1.022 -3.009 0.0000 -0.0002 -0.0002
C6 2.231 0.400 -0.150 -0.0007 0.0002 -0.0001
C7 0.790 -1.998 0.360 -0.0007 0.0000 -0.0002
C8 -1.829 -2.089 0.026 -0.0002 0.0011 -0.0009
C9 -3.168 -4.305 0.431 0.0043 0.0016 0.0005
C10 -1.891 -6.478 1.183 -0.0226 -0.0047 0.0040
C11 -3.507 -8.867 1.588 0.1352 -0.0147 -0.0365
F12 -5.708 -8.498 2.244 -0.0808 0.0083 0.0237
F13 -3.412 -10.250 -0.613 -0.0138 0.0061 0.0092
F14 -2.250 -10.386 3.277 -0.0174 0.0061 -0.0001
C15 0.711 -6.427 1.523 -0.0020 -0.0051 0.0010
C16 2.032 -4.193 1.116 -0.0012 0.0001 -0.0009
C17 1.061 2.797 1.076 0.0003 0.0004 0.0000
H18 -1.303 6.894 3.144 0.0000 0.0001 -0.0001
H19 -1.907 9.620 1.889 -0.0001 0.0005 0.0001
H20 2.092 7.892 0.232 0.0003 0.0001 0.0001
H21 -0.265 8.436 -2.057 0.0000 -0.0001 0.0001
H22 -1.582 3.994 -1.783 -0.0005 -0.0001 -0.0002
H23 4.057 4.730 -2.651 0.0000 0.0000 0.0000
H24 1.701 4.593 -5.011 0.0002 -0.0001 0.0001
H25 0.725 0.210 -3.961 0.0002 0.0003 0.0002
H26 4.046 0.224 -3.892 0.0000 0.0000 -0.0001
H27 4.146 0.144 0.566 0.0002 0.0000 0.0002
H28 -2.834 -0.405 -0.553 0.0000 0.0003 -0.0001
H29 -5.193 -4.348 0.180 -0.0005 0.0007 -0.0001
H30 1.693 -8.115 2.117 -0.0001 0.0002 0.0002
H31 4.057 -4.153 1.393 0.0000 -0.0003 0.0001
H32 2.496 3.749 2.220 0.0000 0.0000 0.0000
H33 -0.510 2.336 2.323 -0.0001 -0.0001 0.0000

Bond to hydrogen, length, relaxed length, force on H away from its neighbour:
N1–H18 1.913 1.913 -0.0001
N1–H19 1.909 1.909 0.0005
C2–H20 2.076 2.076 0.0003
C2–H21 2.062 2.062 -0.0001
C3–H22 2.067 2.067 0.0005
C4–H23 2.068 2.068 0.0000
C4–H24 2.060 2.060 -0.0002
C5–H25 2.064 2.064 -0.0004
C5–H26 2.058 2.058 0.0000
C6–H27 2.060 2.060 0.0003
C8–H28 2.045 2.045 0.0003
C9–H29 2.041 2.041 0.0005
C15–H30 2.041 2.041 -0.0002
C16–H31 2.044 2.044 0.0000
C17–H32 2.067 2.067 0.0000
C17–H33 2.058 2.058 0.0001

C=CC#CCCOC:

Energy above the relaxed shape: 0.0423 hartree

atom x y z Fx Fy Fz
C1 -6.312 4.696 1.017 0.0548 -0.0165 -0.0540
C2 -5.781 2.608 2.296 0.0923 -0.0169 -0.1035
C3 -3.705 0.747 1.415 -0.1083 0.0987 0.0469
C4 -2.293 -0.837 0.815 0.0465 -0.0363 -0.0068
C5 -0.276 -2.454 0.135 -0.0057 -0.0484 -0.0400
C6 2.123 -1.124 -0.467 0.0355 -0.0314 -0.0011
O7 4.007 -2.944 -1.302 -0.0157 -0.0078 0.0099
C8 6.384 -1.904 -1.804 0.0131 0.0359 0.0138
H9 -7.705 5.882 1.604 -0.0359 0.0332 0.0167
H10 -5.227 5.217 -0.780 -0.0201 -0.0098 0.0291
H11 -6.628 2.327 3.899 -0.0461 -0.0266 0.0892
H12 -0.949 -3.461 -1.623 0.0113 0.0074 0.0124
H13 0.017 -4.010 1.437 0.0021 0.0028 0.0083
H14 1.889 0.137 -1.961 -0.0082 0.0280 -0.0239
H15 2.855 -0.174 1.145 0.0058 0.0120 0.0163
H16 7.220 -0.874 -0.015 -0.0142 -0.0191 -0.0316
H17 6.194 -0.429 -3.340 0.0068 -0.0137 0.0136
H18 7.736 -3.391 -2.409 -0.0142 0.0084 0.0049

Bond to hydrogen, length, relaxed length, force on H away from its neighbour:
C1–H9 1.921 2.040 0.0516
C1–H10 2.163 2.041 -0.0366
C2–H11 1.835 2.046 0.1033
C5–H12 2.135 2.060 -0.0173
C5–H13 2.050 2.060 0.0034
C6–H14 1.969 2.072 0.0370
C6–H15 2.009 2.071 0.0209
C8–H16 2.227 2.068 -0.0395
C8–H17 2.138 2.068 -0.0198
C8–H18 2.099 2.051 -0.0165

C=CCN(C=O)Cc1cccs1:

Energy above the relaxed shape: 0.2805 hartree

atom x y z Fx Fy Fz
C1 -4.260 -3.450 -1.999 0.1071 0.1605 -0.0610
C2 -3.373 -0.714 -3.098 -0.0158 -0.1460 0.0605
C3 -0.543 0.017 -2.939 -0.1140 0.0434 -0.1276
N4 -0.517 2.201 -1.651 0.0702 0.1334 0.0203
C5 0.967 4.473 -2.620 -0.0873 -0.2580 -0.1772
O6 1.090 6.385 -1.894 0.0333 0.2357 0.1376
C7 -0.672 2.312 1.172 0.0280 -0.1477 -0.0794
C8 1.250 0.423 2.140 -0.0010 0.0736 0.0143
C9 0.646 -1.673 3.450 0.1740 0.0564 -0.0188
C10 2.930 -2.737 4.363 0.0454 -0.0413 0.0349
C11 5.141 -1.264 3.996 -0.1683 0.0137 -0.0156
S12 4.679 1.484 2.403 -0.0635 -0.0268 -0.0055
H13 -6.163 -3.498 -1.990 -0.0571 -0.0254 0.0075
H14 -2.566 -4.398 -1.395 -0.0140 -0.0178 0.0076
H15 -4.869 0.514 -3.727 0.0052 0.0086 -0.0029
H16 0.594 -1.290 -2.426 0.0726 -0.0981 0.0440
H17 -0.101 0.341 -5.085 0.0016 0.0047 0.0353
H18 0.892 4.399 -4.912 0.0166 -0.0240 0.0321
H19 -0.578 4.088 1.346 0.0179 0.1365 0.0420
H20 -2.526 1.747 1.132 -0.0477 -0.0223 0.0385
H21 -0.946 -2.405 3.626 -0.1442 -0.0605 0.0138
H22 3.063 -4.771 5.404 -0.0030 0.0549 -0.0280
H23 6.745 -1.954 4.248 0.1438 -0.0534 0.0275

Bond to hydrogen, length, relaxed length, force on H away from its neighbour:
C1–H13 1.904 2.041 0.0578
C1–H14 2.033 2.045 -0.0011
C2–H15 2.035 2.049 0.0023
C3–H16 1.807 2.066 0.1291
C3–H17 2.215 2.062 -0.0332
C5–H18 2.294 2.079 -0.0318
C7–H19 1.787 2.055 0.1407
C7–H20 1.939 2.061 0.0513
C9–H21 1.761 2.042 0.1569
C10–H22 2.289 2.038 -0.0617
C11–H23 1.764 2.035 0.1556

C=CC[C@H](O)[C@@H](O)C=O:

Energy above the relaxed shape: 0.0102 hartree

atom x y z Fx Fy Fz
C1 2.290 4.163 2.155 0.0491 0.0312 -0.0011
C2 0.808 3.793 0.207 -0.0244 -0.0112 -0.0251
C3 -1.547 2.167 0.318 0.0029 0.0093 0.0142
C4 -1.349 -0.208 -1.238 0.0017 -0.0094 -0.0069
O5 -3.738 -1.453 -1.453 0.0165 0.0120 -0.0133
C6 0.625 -2.059 -0.147 0.0049 0.0163 0.0095
O7 -0.190 -2.978 2.212 -0.0019 0.0235 0.0023
C8 0.910 -4.182 -1.903 0.0200 -0.0529 -0.0301
O9 0.719 -6.412 -1.230 -0.0009 0.0381 -0.0082
H10 4.043 5.376 1.876 -0.0251 -0.0180 0.0081
H11 1.976 3.387 3.986 -0.0037 -0.0046 0.0090
H12 1.274 4.620 -1.649 -0.0023 -0.0038 0.0110
H13 -3.169 3.202 -0.384 -0.0031 0.0038 -0.0028
H14 -1.989 1.673 2.305 0.0043 0.0010 -0.0095
H15 -0.779 0.239 -3.182 -0.0005 0.0012 0.0035
H16 -3.962 -2.190 0.154 -0.0081 -0.0113 0.0193
H17 2.528 -1.067 0.011 -0.0208 -0.0093 -0.0019
H18 -0.080 -4.771 2.153 0.0021 -0.0153 -0.0033
H19 1.511 -3.771 -3.952 -0.0107 -0.0007 0.0255

Bond to hydrogen, length, relaxed length, force on H away from its neighbour:
C1–H10 2.150 2.041 -0.0317
C1–H11 2.013 2.045 0.0105
C2–H12 2.085 2.052 -0.0118
C3–H13 2.048 2.063 0.0053
C3–H14 2.095 2.061 -0.0102
C4–H15 2.075 2.065 -0.0032
O5–H16 1.782 1.820 0.0231
C6–H17 2.152 2.074 -0.0228
O7–H18 1.797 1.828 0.0155
C8–H19 2.175 2.079 -0.0271